Electron affinities of radicals, computed (isolated molecules, 298.15 K, machine-learned potential, ±0.02 eV)

radical: anion; electron affinity (eV)
- CC(C)(CC[O])c1cccc(F)n1: CC(C)(CC[O-])c1cccc(F)n1; 2.274
- CSc1cccc(Br)c1C([O])=O: CSc1cccc(Br)c1C(=O)[O-]; 3.929